**Calculated isomers of C11H16N4O5S2 (isolated molecules, 298.15 K, ±0.04 eV)**

isomer,relative enthalpy (eV)
NNc1nsnc1S(=O)(=O)CC(=O)O[C@@]12CCC[C@@H]1OCC2,0.000
O=C(OCNS(=O)(=O)[C@@H]1CC[C@@H]2OCC[C@@H]2C1)c1nnns1,0.149